Tautomers (calculated, isolated molecules, 298.15 K, machine-learned potential, ±0.4 kcal/mol)

tautomer A: tautomer B; ΔH (A to B) (kcal/mol); ΔG (A to B) (kcal/mol)
NC(O)=CCC[N+](=O)[O-]: NC(=O)CCC[N+](=O)[O-]; -21.3; -21.8
N=C(O)CCC=[N+]([O-])O: NC(=O)CCC[N+](=O)[O-]; -24.2; -23.9
NC(O)=CCC=[N+]([O-])O: NC(=O)CCC[N+](=O)[O-]; -31.0; -31.4
N=C(O)CCC[N+](=O)[O-]: NC(=O)CCC[N+](=O)[O-]; -12.5; -12.6